**Calculated effects of one substituent (isolated molecules, 298.15 K, ±2 kJ/mol)**

Bond dissociation enthalpy:

substituent	molecule	product	bond dissociation enthalpy (kJ/mol)
carbamoyl	NC(=O)c1ccc2cccc([N+](=O)[O-])c2c1	NC(=O)c1[c]c2c([N+](=O)[O-])cccc2cc1 + [H]	459.0
acetyl	CC(=O)c1ccc2cccc([N+](=O)[O-])c2c1	CC(=O)c1[c]c2c([N+](=O)[O-])cccc2cc1 + [H]	464.9
cyclopropyl	O=[N+]([O-])c1cccc2ccc(C3CC3)cc12	O=[N+]([O-])c1cccc2ccc(C3CC3)[c]c12 + [H]	466.8
methoxy	COc1ccc2cccc([N+](=O)[O-])c2c1	COc1[c]c2c([N+](=O)[O-])cccc2cc1 + [H]	467.8
isopropyl	CC(C)c1ccc2cccc([N+](=O)[O-])c2c1	CC(C)c1[c]c2c([N+](=O)[O-])cccc2cc1 + [H]	468.0
mercapto	O=[N+]([O-])c1cccc2ccc(S)cc12	O=[N+]([O-])c1cccc2ccc(S)[c]c12 + [H]	468.7
ethyl	CCc1ccc2cccc([N+](=O)[O-])c2c1	CCc1[c]c2c([N+](=O)[O-])cccc2cc1 + [H]	469.6
vinyl	C=Cc1ccc2cccc([N+](=O)[O-])c2c1	C=Cc1[c]c2c([N+](=O)[O-])cccc2cc1 + [H]	469.7
methyl	Cc1ccc2cccc([N+](=O)[O-])c2c1	Cc1[c]c2c([N+](=O)[O-])cccc2cc1 + [H]	469.8
hydroxymethyl	O=[N+]([O-])c1cccc2ccc(CO)cc12	O=[N+]([O-])c1cccc2ccc(CO)[c]c12 + [H]	469.9
H	1-nitronaphthalene, O=[N+]([O-])c1cccc2ccccc12	O=[N+]([O-])c1cccc2ccc[c]c12 + [H]	470.3
hydroxy	O=[N+]([O-])c1cccc2ccc(O)cc12	O=[N+]([O-])c1cccc2ccc(O)[c]c12 + [H]	471.3
amino	Nc1ccc2cccc([N+](=O)[O-])c2c1	Nc1[c]c2c([N+](=O)[O-])cccc2cc1 + [H]	471.7
methylsulfonyl	CS(=O)(=O)c1ccc2cccc([N+](=O)[O-])c2c1	CS(=O)(=O)c1[c]c2c([N+](=O)[O-])cccc2cc1 + [H]	473.3
bromo	O=[N+]([O-])c1cccc2ccc(Br)cc12	O=[N+]([O-])c1cccc2ccc(Br)[c]c12 + [H]	473.9
methoxycarbonyl	COC(=O)c1ccc2cccc([N+](=O)[O-])c2c1	COC(=O)c1[c]c2c([N+](=O)[O-])cccc2cc1 + [H]	474.1
trifluoromethyl	O=[N+]([O-])c1cccc2ccc(C(F)(F)F)cc12	O=[N+]([O-])c1cccc2ccc(C(F)(F)F)[c]c12 + [H]	475.6
cyano	N#Cc1ccc2cccc([N+](=O)[O-])c2c1	N#Cc1[c]c2c([N+](=O)[O-])cccc2cc1 + [H]	476.4
acetoxy	CC(=O)Oc1ccc2cccc([N+](=O)[O-])c2c1	CC(=O)Oc1[c]c2c([N+](=O)[O-])cccc2cc1 + [H]	477.9
nitro	O=[N+]([O-])c1ccc2cccc([N+](=O)[O-])c2c1	O=[N+]([O-])c1[c]c2c([N+](=O)[O-])cccc2cc1 + [H]	481.2

substituent	molecule	product	bond dissociation enthalpy (kJ/mol)
vinyl	C=CCCCCC#N	C=C[CH]CCCC#N + [H]	357.6
phenyl	N#CCCCCc1ccccc1	N#CCCC[CH]c1ccccc1 + [H]	370.2
formyl	N#CCCCCC=O	N#CCCC[CH]C=O + [H]	381.5
amino	N#CCCCCN	N#CCCC[CH]N + [H]	386.7
acetyl	CC(=O)CCCCC#N	CC(=O)[CH]CCCC#N + [H]	388.3
azidocarbonyl	N#CCCCCC(=O)N=[N+]=[N-]	N#CCCC[CH]C(=O)N=[N+]=[N-] + [H]	390.1
mercapto	N#CCCCCS	N#CCCC[CH]S + [H]	391.0
methoxycarbonyl	COC(=O)CCCCC#N	COC(=O)[CH]CCCC#N + [H]	394.6
acetamido	CC(=O)NCCCCC#N	CC(=O)N[CH]CCCC#N + [H]	396.1
cyclopropyl	N#CCCCCC1CC1	N#CCCC[CH]C1CC1 + [H]	405.4
nitro	N#CCCCC[N+](=O)[O-]	N#CCCC[CH][N+](=O)[O-] + [H]	406.7
phosphonooxy	N#CCCCCOP(=O)(O)O	N#CCCC[CH]OP(=O)(O)O + [H]	407.0
bromo	N#CCCCCBr	N#CCCC[CH]Br + [H]	411.9
benzyl	N#CCCCCCc1ccccc1	N#CCCC[CH]Cc1ccccc1 + [H]	412.7
isopropyl	CC(C)CCCCC#N	CC(C)[CH]CCCC#N + [H]	413.0
dimethoxyphosphoryloxy	COP(=O)(OC)OCCCCC#N	COP(=O)(OC)O[CH]CCCC#N + [H]	414.2
tert-butyl	CC(C)(C)CCCCC#N	CC(C)(C)[CH]CCCC#N + [H]	414.4
ethyl	CCCCCCC#N	CC[CH]CCCC#N + [H]	414.7
H	CCCCC#N	[CH2]CCCC#N + [H]	424.1
trifluoromethyl	N#CCCCCC(F)(F)F	N#CCCC[CH]C(F)(F)F + [H]	424.7

Deprotonation enthalpy:

substituent	molecule	product	deprotonation enthalpy (kJ/mol)
cyano	N#CC(O)CF	N#CC([O-])CF	1461.7
methoxy	COC(O)CF	COC([O-])CF	1503.4
methoxymethyl	COCC(O)CF	COCC([O-])CF	1531.8
cyclobutyl	OC(CF)C1CCC1	[O-]C(CF)C1CCC1	1532.2
methyl	CC(O)CF	CC([O-])CF	1548.2
H	OCCF	[O-]CCF	1556.9